# Calculated conformers (isolated molecules, atoms numbered as in the SMILES, hydrogens last, ±0.004 eV)

## N#CCC/C=N/O

conformer	shape	relative energy (eV)
1	C2-C3-C4-C5 180°; C3-C4-C5-N6 0°; C5-N6-O7-H13 180°	0.000
2	C2-C3-C4-C5 61°; C3-C4-C5-N6 116°; C5-N6-O7-H13 -180°	0.031
3	C2-C3-C4-C5 69°; C3-C4-C5-N6 7°; C5-N6-O7-H13 177°	0.034
4	C2-C3-C4-C5 177°; C3-C4-C5-N6 114°; C5-N6-O7-H13 -180°	0.042

## N#Cc1ccc(/C(CC2CCC2)=N/O)cc1

conformer	shape	relative energy (eV)
1	C5-C6-C7-C8 -175°; C6-C7-C8-C9 78°; C7-C8-C9-C10 67°; C7-N13-O14-H28 -178°	0.000
2	C5-C6-C7-C8 -18°; C6-C7-C8-C9 -73°; C7-C8-C9-C10 -170°; C7-N13-O14-H28 178°	0.001
3	C5-C6-C7-C8 147°; C6-C7-C8-C9 -92°; C7-C8-C9-C10 172°; C7-N13-O14-H28 177°	0.009
4	C5-C6-C7-C8 175°; C6-C7-C8-C9 100°; C7-C8-C9-C10 -71°; C7-N13-O14-H28 -178°	0.018
5	C5-C6-C7-C8 12°; C6-C7-C8-C9 73°; C7-C8-C9-C10 169°; C7-N13-O14-H28 -178°	0.023